Bond dissociation enthalpies (calculated, isolated molecules, 298.15 K, machine-learned potential, ±2 kJ/mol)

CC(C)(C)c1ccnc(C(C)(C)C)n1

bond: radicals formed; bond dissociation enthalpy (kJ/mol)
- C-C: C[C](C)c1nccc(C(C)(C)C)n1 + [CH3]; 315.8
- C-C: [CH3] + C[C](C)c1ccnc(C(C)(C)C)n1; 316.7
- C-C: C[C](C)C + CC(C)(C)c1n[c]ccn1; 397.5
- C-C: CC(C)(C)c1ccn[c]n1 + C[C](C)C; 407.3
- C-H: [CH2]C(C)(C)c1ccnc(C(C)(C)C)n1 + [H]; 424.2
- C-H: [CH2]C(C)(C)c1nccc(C(C)(C)C)n1 + [H]; 429.4
- C-H: CC(C)(C)c1c[c]nc(C(C)(C)C)n1 + [H]; 437.3
- C-H: CC(C)(C)c1[c]cnc(C(C)(C)C)n1 + [H]; 472.4

CC(C)(C)c1ccnc(C=O)n1

- C-C: [CH3] + C[C](C)c1ccnc(C=O)n1; 318.1
- C-C: CC(C)(C)c1ccn[c]n1 + [CH]=O; 382.3
- C-H: CC(C)(C)c1ccnc([C]=O)n1 + [H]; 383.4
- C-C: C[C](C)C + O=Cc1n[c]ccn1; 408.0
- C-H: [CH2]C(C)(C)c1ccnc(C=O)n1 + [H]; 428.7
- C-H: CC(C)(C)c1c[c]nc(C=O)n1 + [H]; 448.5
- C-H: CC(C)(C)c1[c]cnc(C=O)n1 + [H]; 474.7

CC(C)(C)c1ccnc(CN)n1

- C-C: [CH3] + C[C](C)c1ccnc(CN)n1; 318.8
- C-N: [CH2]c1nccc(C(C)(C)C)n1 + [NH2]; 319.4
- C-H: CC(C)(C)c1ccnc([CH]N)n1 + [H]; 320.3
- C-C: CC(C)(C)c1ccn[c]n1 + [CH2]N; 393.9
- C-C: C[C](C)C + NCc1n[c]ccn1; 401.7
- N-H: CC(C)(C)c1ccnc(C[NH])n1 + [H]; 416.8
- C-H: [CH2]C(C)(C)c1ccnc(CN)n1 + [H]; 428.0
- C-H: CC(C)(C)c1c[c]nc(CN)n1 + [H]; 443.3
- C-H: CC(C)(C)c1[c]cnc(CN)n1 + [H]; 474.4

CC(C)(C)c1ccnc(Cc2ccccc2)n1

- C-C: [CH3] + C[C](C)c1ccnc(Cc2ccccc2)n1; 319.9
- C-H: CC(C)(C)c1ccnc([CH]c2ccccc2)n1 + [H]; 347.5
- C-C: CC(C)(C)c1ccn[c]n1 + [CH2]c1ccccc1; 375.3
- C-C: [CH2]c1nccc(C(C)(C)C)n1 + [c]1ccccc1; 392.6
- C-C: C[C](C)C + [c]1ccnc(Cc2ccccc2)n1; 404.0
- C-H: [CH2]C(C)(C)c1ccnc(Cc2ccccc2)n1 + [H]; 429.1
- C-H: CC(C)(C)c1c[c]nc(Cc2ccccc2)n1 + [H]; 444.8
- C-H: CC(C)(C)c1ccnc(Cc2c[c]ccc2)n1 + [H]; 470.3
- C-H: CC(C)(C)c1ccnc(Cc2cc[c]cc2)n1 + [H]; 471.9
- C-H: CC(C)(C)c1ccnc(Cc2[c]cccc2)n1 + [H]; 472.9
- C-H: CC(C)(C)c1[c]cnc(Cc2ccccc2)n1 + [H]; 474.4

CC(C)(C)c1ccnc(Cl)n1

- C-C: [CH3] + C[C](C)c1ccnc(Cl)n1; 314.1
- C-Cl: CC(C)(C)c1ccn[c]n1 + [Cl]; 387.2
- C-C: C[C](C)C + Clc1n[c]ccn1; 406.3
- C-H: [CH2]C(C)(C)c1ccnc(Cl)n1 + [H]; 425.6
- C-H: CC(C)(C)c1c[c]nc(Cl)n1 + [H]; 450.8
- C-H: CC(C)(C)c1[c]cnc(Cl)n1 + [H]; 477.6

CC(C)(C)c1ccnc(O)n1

- C-C: [CH3] + C[C](C)c1ccnc(O)n1; 320.5
- C-C: C[C](C)C + Oc1n[c]ccn1; 406.4
- C-H: [CH2]C(C)(C)c1ccnc(O)n1 + [H]; 428.7
- O-H: CC(C)(C)c1ccnc([O])n1 + [H]; 434.1
- C-H: CC(C)(C)c1c[c]nc(O)n1 + [H]; 448.7
- C-H: CC(C)(C)c1[c]cnc(O)n1 + [H]; 480.4
- C-O: CC(C)(C)c1ccn[c]n1 + [OH]; 492.4

CC(C)(C)c1nccc(C(=O)O)n1

- C-C: [CH3] + C[C](C)c1nccc(C(=O)O)n1; 316.7
- C-C: CC(C)(C)c1n[c]ccn1 + O=[C]O; 419.3
- C-C: C[C](C)C + O=C(O)c1ccn[c]n1; 421.3
- C-H: [CH2]C(C)(C)c1nccc(C(=O)O)n1 + [H]; 429.5
- C-H: CC(C)(C)c1n[c]cc(C(=O)O)n1 + [H]; 447.4
- O-H: CC(C)(C)c1nccc(C([O])=O)n1 + [H]; 473.5
- C-O: CC(C)(C)c1nccc([C]=O)n1 + [OH]; 474.1
- C-H: CC(C)(C)c1nc[c]c(C(=O)O)n1 + [H]; 490.4

CC(C)(C)c1nccc(C(N)=O)n1

- C-C: [CH3] + C[C](C)c1nccc(C(N)=O)n1; 318.1
- C-C: CC(C)(C)c1n[c]ccn1 + N[C]=O; 410.7
- C-C: C[C](C)C + NC(=O)c1ccn[c]n1; 416.7
- C-H: [CH2]C(C)(C)c1nccc(C(N)=O)n1 + [H]; 429.3
- C-N: CC(C)(C)c1nccc([C]=O)n1 + [NH2]; 443.6
- C-H: CC(C)(C)c1n[c]cc(C(N)=O)n1 + [H]; 445.8
- N-H: CC(C)(C)c1nccc(C([NH])=O)n1 + [H]; 489.0
- C-H: CC(C)(C)c1nc[c]c(C(N)=O)n1 + [H]; 489.6